**Conformers (computed, gas phase, atoms numbered as in the SMILES, hydrogens last, from a machine-learned potential, ±0.1 kcal/mol)**

**NC[C@H](CC(F)(F)F)[C@@H]1CO1**

conformer	shape	energy above the lowest (kcal/mol)
1	H12-N1-C2-C3 156°; N1-C2-C3-C4 53°; C2-C3-C4-C5 61°; C3-C4-C5-F6 -71°; C2-C3-C9-C10 -97°	0.00
2	H12-N1-C2-C3 68°; N1-C2-C3-C4 178°; C2-C3-C4-C5 66°; C3-C4-C5-F6 47°; C2-C3-C9-C10 -103°	1.30
3	H12-N1-C2-C3 -74°; N1-C2-C3-C4 -164°; C2-C3-C4-C5 173°; C3-C4-C5-F6 67°; C2-C3-C9-C10 54°; hydrogen bond N1-H···O11 2.20 Å	1.62
4	H12-N1-C2-C3 -58°; N1-C2-C3-C4 -165°; C2-C3-C4-C5 171°; C3-C4-C5-F6 67°; C2-C3-C9-C10 51°; hydrogen bond N1-H···O11 2.22 Å	1.80
5	H12-N1-C2-C3 70°; N1-C2-C3-C4 -167°; C2-C3-C4-C5 -55°; C3-C4-C5-F6 -174°; C2-C3-C9-C10 -100°	2.09

**NC[C@H](CC(F)(F)F)c1ccc(N)cc1**

conformer	shape	energy above the lowest (kcal/mol)
1	H16-N1-C2-C3 61°; N1-C2-C3-C4 -179°; C2-C3-C4-C5 168°; C3-C4-C5-F6 -173°; C2-C3-C9-C10 60°	0.00
2	H16-N1-C2-C3 -71°; N1-C2-C3-C4 -61°; C2-C3-C4-C5 166°; C3-C4-C5-F6 -173°; C2-C3-C9-C10 64°	0.07
3	H16-N1-C2-C3 176°; N1-C2-C3-C4 -178°; C2-C3-C4-C5 67°; C3-C4-C5-F6 -71°; C2-C3-C9-C10 -115°	0.20
4	H16-N1-C2-C3 150°; N1-C2-C3-C4 50°; C2-C3-C4-C5 62°; C3-C4-C5-F6 51°; C2-C3-C9-C10 -113°	0.75
5	H16-N1-C2-C3 -155°; N1-C2-C3-C4 -60°; C2-C3-C4-C5 172°; C3-C4-C5-F6 -172°; C2-C3-C9-C10 -115°	1.28

**NC[C@H](CC(F)F)B(O)O**

conformer	shape	energy above the lowest (kcal/mol)
1	H11-N1-C2-C3 69°; N1-C2-C3-C4 -176°; C2-C3-C4-C5 64°; C3-C4-C5-F6 57°; C2-C3-B8-O9 150°; hydrogen bond O10-H···N1 1.87 Å	0.00
2	H11-N1-C2-C3 174°; N1-C2-C3-C4 71°; C2-C3-C4-C5 168°; C3-C4-C5-F6 -61°; C2-C3-B8-O9 124°	4.50
3	H11-N1-C2-C3 -69°; N1-C2-C3-C4 57°; C2-C3-C4-C5 165°; C3-C4-C5-F6 58°; C2-C3-B8-O9 -107°	6.02

**NC[C@H](CC(F)F)c1ccc(Cl)cc1**

conformer	shape	energy above the lowest (kcal/mol)
1	H15-N1-C2-C3 177°; N1-C2-C3-C4 -175°; C2-C3-C4-C5 176°; C3-C4-C5-F6 -62°; C2-C3-C8-C9 -117°	0.00
2	H15-N1-C2-C3 174°; N1-C2-C3-C4 -61°; C2-C3-C4-C5 174°; C3-C4-C5-F6 -178°; C2-C3-C8-C9 -117°	0.48
3	H15-N1-C2-C3 81°; N1-C2-C3-C4 -62°; C2-C3-C4-C5 179°; C3-C4-C5-F6 -62°; C2-C3-C8-C9 63°	1.14
4	H15-N1-C2-C3 161°; N1-C2-C3-C4 53°; C2-C3-C4-C5 172°; C3-C4-C5-F6 -179°; C2-C3-C8-C9 -119°	1.17
5	H15-N1-C2-C3 178°; N1-C2-C3-C4 -64°; C2-C3-C4-C5 71°; C3-C4-C5-F6 170°; C2-C3-C8-C9 -116°	1.27

**NC[C@H](CC1CC1)C1CC1**

conformer	shape	energy above the lowest (kcal/mol)
1	H11-N1-C2-C3 -63°; N1-C2-C3-C4 -174°; C2-C3-C4-C5 67°; C3-C4-C5-C6 149°; C2-C3-C8-C9 -158°	0.00
2	H11-N1-C2-C3 -70°; N1-C2-C3-C4 -64°; C2-C3-C4-C5 172°; C3-C4-C5-C6 -150°; C2-C3-C8-C9 -77°	0.03
3	H11-N1-C2-C3 -55°; N1-C2-C3-C4 -175°; C2-C3-C4-C5 173°; C3-C4-C5-C6 -80°; C2-C3-C8-C9 -85°	0.37
4	H11-N1-C2-C3 -60°; N1-C2-C3-C4 61°; C2-C3-C4-C5 60°; C3-C4-C5-C6 148°; C2-C3-C8-C9 -78°	0.38
5	H11-N1-C2-C3 71°; N1-C2-C3-C4 -58°; C2-C3-C4-C5 -60°; C3-C4-C5-C6 -88°; C2-C3-C8-C9 -84°	0.42

**NC[C@H](CC1CC1)C1CCC1**

conformer	shape	energy above the lowest (kcal/mol)
1	H12-N1-C2-C3 -59°; N1-C2-C3-C4 63°; C2-C3-C4-C5 62°; C3-C4-C5-C6 -93°; C2-C3-C8-C9 -62°	0.00
2	H12-N1-C2-C3 180°; N1-C2-C3-C4 -54°; C2-C3-C4-C5 -58°; C3-C4-C5-C6 -158°; C2-C3-C8-C9 -65°	0.07
3	H12-N1-C2-C3 -70°; N1-C2-C3-C4 -66°; C2-C3-C4-C5 166°; C3-C4-C5-C6 -148°; C2-C3-C8-C9 -166°	0.15
4	H12-N1-C2-C3 -60°; N1-C2-C3-C4 -169°; C2-C3-C4-C5 -64°; C3-C4-C5-C6 90°; C2-C3-C8-C9 -74°	1.03
5	H12-N1-C2-C3 -61°; N1-C2-C3-C4 -163°; C2-C3-C4-C5 -60°; C3-C4-C5-C6 -91°; C2-C3-C8-C9 -69°	1.05